**Enthalpies of isomers, calculated (gas phase, 298.15 K)**

C5H7FO2S (±0.19 kcal/mol)

isomer: relative enthalpy (kcal/mol)
CS[C@@H]1C[C@@H](F)C(=O)O1: 0.0
CS[C@@H]1C[C@H](F)C(=O)O1: 0.9

C4H8BrNO (±0.17 kcal/mol)

COCC/N=C\Br: 0.0
COCC/N=C/Br: 2.4

C5H13N3OS (±0.2 kcal/mol)

NN[C@@H]1NCSC[C@H]1CO: 0.0
NN[C@@H]1NCSC[C@@H]1CO: 1.2

C14H25N7O2 (±0.3 kcal/mol)

CN[C@@H](CN[C@@]12CCCC[C@H]1[C@@H](C(N)=O)CCO2)n1cnnn1: 0.0
CN[C@@H](CN[C@]12CCCC[C@@H]1[C@@H](C(N)=O)CCO2)n1cnnn1: 2.1
CN[C@@H](CN[C@@]12CCCC[C@H]1[C@H](C(N)=O)CCO2)n1cnnn1: 5.1
CN[C@@H](CN[C@]12CCCC[C@@H]1[C@H](C(N)=O)CCO2)n1cnnn1: 5.3

C15H20O (±0.3 kcal/mol)

C=CO[C@@H](/C=C/C(C)C)Cc1ccccc1: 0.0
C=CO[C@@H](/C=C\C(C)C)Cc1ccccc1: 0.8

C7H10F3NO3S (±0.7 kcal/mol)

CS(=O)(=O)N1CC[C@@H](C(F)(F)F)CC1=O: 0.0
COC(=O)[C@@]1(OC(F)(F)F)CS[C@H](N)C1: 4.4
CS(=O)(=O)[C@@H]1CCN(C(F)(F)F)C(=O)C1: 4.9

C9H10N2O4S (±0.3 kcal/mol)

C[S@@](=O)[C@@H](Cc1ccc([N+](=O)[O-])cc1)N=O: 0.0
C[S@@](=O)[C@H](Cc1ccc([N+](=O)[O-])cc1)N=O: 0.9

C13H16O (±0.2 kcal/mol)

C=C(CO/C=C\CC)c1ccccc1: 0.0
C=C(CO/C=C/CC)c1ccccc1: 1.0